Calculated conformers of CN1C[C@H]2CC[C@H](S[C@H]3C[C@H](Br)CN3)CC[C@@H]2[C@H](Br)C1 (gas phase, atoms numbered as in the SMILES, hydrogens last, ±0.4 kJ/mol):

conformer: shape, energy above the lowest (kJ/mol)
1: C6-C7-S8-C9 152°; C7-S8-C9-C10 180°; C1 on N2 equatorial; C5 on C4 equatorial; C16 on C17 equatorial; Br19 on C18 axial, 0.00
2: C6-C7-S8-C9 160°; C7-S8-C9-C10 174°; C1 on N2 equatorial; C5 on C4 equatorial; C16 on C17 equatorial; Br19 on C18 axial, 2.13
3: C6-C7-S8-C9 73°; C7-S8-C9-C10 162°; C1 on N2 equatorial; C5 on C4 equatorial; C16 on C17 equatorial; Br19 on C18 axial, 6.99
4: C6-C7-S8-C9 70°; C7-S8-C9-C10 164°; C1 on N2 equatorial; C5 on C4 equatorial; C16 on C17 equatorial; Br19 on C18 axial, 7.31
5: C6-C7-S8-C9 151°; C7-S8-C9-C10 172°; C1 on N2 equatorial; C5 on C4 equatorial; C16 on C17 equatorial; Br19 on C18 axial, 7.78